Conformers (calculated, gas phase, atoms numbered as in the SMILES, hydrogens last, ±0.4 kJ/mol):

**C=CCS/C=C/OC(C)=O**

conformer: shape, energy above the lowest (kJ/mol)
1: C1-C2-C3-S4 114°; C2-C3-S4-C5 -64°; C3-S4-C5-C6 -129°; C5-C6-O7-C8 -178°; C6-O7-C8-C9 -179°, 0.00
2: C1-C2-C3-S4 119°; C2-C3-S4-C5 73°; C3-S4-C5-C6 -123°; C5-C6-O7-C8 -173°; C6-O7-C8-C9 -178°, 5.02
3: C1-C2-C3-S4 -7°; C2-C3-S4-C5 -72°; C3-S4-C5-C6 135°; C5-C6-O7-C8 179°; C6-O7-C8-C9 -179°, 6.63
4: C1-C2-C3-S4 114°; C2-C3-S4-C5 66°; C3-S4-C5-C6 119°; C5-C6-O7-C8 175°; C6-O7-C8-C9 178°, 7.69

**C=CCS/C=C\OC(C)=O**

1: C1-C2-C3-S4 -118°; C2-C3-S4-C5 64°; C3-S4-C5-C6 170°; C5-C6-O7-C8 -177°; C6-O7-C8-C9 -179°, 0.00
2: C1-C2-C3-S4 118°; C2-C3-S4-C5 -63°; C3-S4-C5-C6 -173°; C5-C6-O7-C8 -179°; C6-O7-C8-C9 179°, 0.01
3: C1-C2-C3-S4 4°; C2-C3-S4-C5 70°; C3-S4-C5-C6 177°; C5-C6-O7-C8 -178°; C6-O7-C8-C9 -179°, 4.93
4: C1-C2-C3-S4 -1°; C2-C3-S4-C5 -70°; C3-S4-C5-C6 178°; C5-C6-O7-C8 -176°; C6-O7-C8-C9 -178°, 5.05
5: C1-C2-C3-S4 -120°; C2-C3-S4-C5 -73°; C3-S4-C5-C6 170°; C5-C6-O7-C8 -180°; C6-O7-C8-C9 -180°, 6.16